**Tautomeric equilibria (computed, isolated molecules, 298.15 K, from a machine-learned potential, ±1.5 kJ/mol)**

tautomer A,tautomer B,ΔH (A to B) (kJ/mol),ΔG (A to B) (kJ/mol),B at equilibrium (%)
CCC1NC1C(N)=O,CCC1NC1=C(N)O,164.8,164.1,<1
CCC1NC1C(N)=O,CCC1NC1C(=N)O,53.6,58.9,<1
COC(=O)C1NC1[SiH3],COC(O)=C1NC1[SiH3],171.0,169.6,<1
COC(=O)C1NC1c1ccc(N)cc1,COC(O)=C1NC1c1ccc(N)cc1,170.4,169.1,<1